Bond dissociation enthalpies, calculated (isolated molecules, 298.15 K, some bonds left out, machine-learned potential, ±0.019 eV)

CC(=O)COO

bond,radicals formed,bond dissociation enthalpy (eV)
O-O,CC(=O)C[O] + [OH],1.942
C-O,[CH2]C(C)=O + [O]O,2.786
C-C,[CH3] + O=[C]COO,3.713
O-H,CC(=O)CO[O] + [H],3.830
C-H,[CH2]C(=O)COO + [H],4.179

CC(=O)NCOO

bond,radicals formed,bond dissociation enthalpy (eV)
O-O,CC(=O)NC[O] + [OH],1.973
C-O,[CH2]NC(C)=O + [O]O,2.937
O-H,CC(=O)NCO[O] + [H],3.786
C-C,[CH3] + O=[C]NCOO,3.887
C-N,C[C]=O + [NH]COO,4.188
C-H,[CH2]C(=O)NCOO + [H],4.310
N-H,CC(=O)[N]COO + [H],4.682

CC(=O)OCOO

bond,radicals formed,bond dissociation enthalpy (eV)
O-O,CC(=O)OC[O] + [OH],1.903
C-O,[CH2]OC(C)=O + [O]O,3.207
O-H,CC(=O)OCO[O] + [H],3.904
C-C,[CH3] + O=[C]OCOO,4.113
C-O,C[C]=O + [O]COO,4.233
C-H,[CH2]C(=O)OCOO + [H],4.278